Vibrations, computed (isolated molecules, harmonic):

C[P@](CC(N)=O)[C@@H]1CCC[C@](C(=O)C(N)=O)([Si](C)(C)C)C1, C14H27N2O3PSi:

Harmonic vibrations (cm^-1): 16, 29, 32, 44, 49, 82, 90, 106, 113, 137, 144, 154, 165, 174, 185, 193, 197, 204, 206, 215, 226, 234, 248, 256, 286, 306, 317, 328, 336, 370, 381, 399, 421, 428, 450, 469, 493, 526, 546, 600, 610, 629, 654, 664, 674, 686, 701, 703, 712, 737, 765, 770, 782, 797, 816, 825, 860, 866, 868, 869, 882, 888, 899, 911, 936, 943, 954, 1014, 1050, 1077, 1086, 1104, 1115, 1118, 1160, 1168, 1209, 1217, 1225, 1248, 1289, 1292, 1300, 1312, 1318, 1331, 1346, 1367, 1377, 1378, 1382, 1387, 1390, 1454, 1457, 1457, 1461, 1461, 1468, 1469, 1475, 1476, 1482, 1488, 1493, 1504, 1587, 1642, 1685, 1746, 1770, 3006, 3017, 3022, 3028, 3028, 3030, 3032, 3035, 3036, 3063, 3075, 3081, 3098, 3105, 3109, 3110, 3117, 3123, 3124, 3125, 3128, 3136, 3146, 3564, 3602, 3708, 3746
Zero-point energy: 252.7 kcal/mol
Entropy at 298.15 K (vibrations below 60 cm^-1 counted as 60): 711.7 J/(mol K)
Rotational constants (GHz): 0.390, 0.178, 0.168

C[P@](CC(N)=O)[C@@H]1CCC[C@@](C(=O)C(N)=O)([Si](C)(C)C)C1, C14H27N2O3PSi:

Harmonic vibrations (cm^-1): 31, 38, 46, 53, 62, 75, 84, 92, 100, 124, 140, 146, 161, 175, 182, 190, 196, 202, 216, 219, 224, 230, 238, 245, 282, 287, 312, 324, 331, 348, 390, 416, 421, 427, 464, 466, 518, 523, 552, 568, 596, 623, 650, 656, 665, 692, 699, 706, 718, 738, 754, 772, 776, 780, 825, 852, 852, 866, 867, 874, 876, 881, 907, 921, 923, 940, 959, 1011, 1068, 1087, 1098, 1104, 1126, 1135, 1162, 1167, 1192, 1219, 1225, 1255, 1277, 1289, 1292, 1301, 1320, 1328, 1333, 1364, 1376, 1377, 1379, 1381, 1386, 1446, 1449, 1456, 1462, 1467, 1471, 1472, 1476, 1479, 1489, 1490, 1495, 1511, 1587, 1634, 1706, 1754, 1767, 3013, 3022, 3022, 3027, 3027, 3028, 3030, 3038, 3041, 3042, 3066, 3090, 3101, 3105, 3106, 3109, 3115, 3116, 3119, 3121, 3129, 3130, 3132, 3570, 3598, 3699, 3744
Zero-point energy: 252.6 kcal/mol
Entropy at 298.15 K (vibrations below 60 cm^-1 counted as 60): 717.4 J/(mol K)
Rotational constants (GHz): 0.344, 0.210, 0.194